Computed bonds broken and formed (gas phase, 298.15 K, bond dissociation enthalpies in kJ/mol, ±2 kJ/mol):

C=CCC(=O)Nc1cccc(NC(C)=O)c1 + hydrogen chloride (Cl) -> CC(=O)Nc1cccc(Cl)c1 + C=CCC(N)=O: ΔH 28.2 kJ/mol
  broken: C-N in C=CCC(=O)Nc1cccc(NC(C)=O)c1 472.1, Cl-H in hydrogen chloride (Cl) 431.1
  formed: C-Cl in CC(=O)Nc1cccc(Cl)c1 404.7, N-H in C=CCC(N)=O 470.3

CN=C(C)S(C)=O + chlorine (ClCl) -> hydrogen chloride (Cl) + CC(=NCCl)S(C)=O: ΔH -117.4 kJ/mol
  broken: H-C in CN=C(C)S(C)=O 362.4, Cl-Cl in chlorine (ClCl) 242.0
  formed: H-Cl in hydrogen chloride (Cl) 431.1, C-Cl in CC(=NCCl)S(C)=O 290.7